Bond dissociation enthalpies, computed (isolated molecules, 298.15 K, some bonds left out, ±0.5 kcal/mol)

**C=CCN1CC1N**

bond	radicals formed	bond dissociation enthalpy (kcal/mol)
C-N	[CH2]C=C + NC1C[N]1	66.1
C-H	C=C[CH]N1CC1N + [H]	80.9
C-N	C=CCN1[CH]C1 + [NH2]	95.1
C-C	[CH]=C + [CH2]N1CC1N	96.2
N-H	C=CCN1CC1[NH] + [H]	98.1
C-H	C=CCN1C[C]1N + [H]	99.9
C-H	C=CCN1[CH]C1N + [H]	103.4
C-H	C=[C]CN1CC1N + [H]	108.8
C-H	[CH]=CCN1CC1N + [H]	111.2

**O=c1cc(CCl)cc[nH]1**

bond	radicals formed	bond dissociation enthalpy (kcal/mol)
C-Cl	[CH2]c1cc[nH]c(=O)c1 + [Cl]	71.3
C-H	O=c1cc([CH]Cl)cc[nH]1 + [H]	86.6
N-H	O=C1C=C(CCl)C=C[N]1 + [H]	97.3
C-C	O=c1c[c]cc[nH]1 + [CH2]Cl	99.3
C-H	O=c1cc(CCl)c[c][nH]1 + [H]	113.5
C-H	O=c1[c]c(CCl)cc[nH]1 + [H]	116.3
C-H	O=c1cc(CCl)[c]c[nH]1 + [H]	117.5

**COc1nc2ccc(SC)cc2[nH]1**

bond	radicals formed	bond dissociation enthalpy (kcal/mol)
C-O	[CH3] + CSc1ccc2nc([O])[nH]c2c1	55.8
C-S	COc1nc2ccc([S])cc2[nH]1 + [CH3]	64.2
C-S	COc1nc2cc[c]cc2[nH]1 + C[S]	86.2
N-H	COC1=Nc2ccc(SC)cc2[N]1 + [H]	90.2
C-H	[CH2]Sc1ccc2nc(OC)[nH]c2c1 + [H]	93.2
C-H	[CH2]Oc1nc2ccc(SC)cc2[nH]1 + [H]	99.8
C-O	C[O] + CSc1ccc2n[c][nH]c2c1	111.9
C-H	COc1nc2c[c]c(SC)cc2[nH]1 + [H]	112.5
C-H	COc1nc2ccc(SC)[c]c2[nH]1 + [H]	114.2
C-H	COc1nc2[c]cc(SC)cc2[nH]1 + [H]	114.3

**C#CCOCc1ccccc1**

bond	radicals formed	bond dissociation enthalpy (kcal/mol)
C-O	C#C[CH2] + [O]Cc1ccccc1	72.7
C-O	C#CC[O] + [CH2]c1ccccc1	74.6
C-H	C#CCO[CH]c1ccccc1 + [H]	84.7
C-H	C#C[CH]OCc1ccccc1 + [H]	85.0
C-C	C#CCO[CH2] + [c]1ccccc1	100.3
C-H	C#CCOCc1c[c]ccc1 + [H]	112.5
C-H	C#CCOCc1cc[c]cc1 + [H]	112.7
C-H	C#CCOCc1[c]cccc1 + [H]	113.1
C-C	[C]#C + [CH2]OCc1ccccc1	120.2
C-H	[C]#CCOCc1ccccc1 + [H]	132.7

**O=C(O)C1COCO1**

bond	radicals formed	bond dissociation enthalpy (kcal/mol)
C-H	O=C(O)[C]1COCO1 + [H]	86.5
C-C	O=[C]O + [CH]1COCO1	87.1
C-H	O=C(O)C1CO[CH]O1 + [H]	95.3
C-H	O=C(O)C1[CH]OCO1 + [H]	96.5
C-O	O=[C]C1COCO1 + [OH]	109.7
O-H	[O]C(=O)C1COCO1 + [H]	111.2

**CC(=O)OCC=CF**

bond	radicals formed	bond dissociation enthalpy (kcal/mol)
C-O	CC([O])=O + [CH2]C=CF	73.4
C-H	CC(=O)O[CH]C=CF + [H]	84.7
C-C	[CH3] + O=[C]OCC=CF	94.3
C-H	[CH2]C(=O)OCC=CF + [H]	98.7
C-O	C[C]=O + [O]CC=CF	100.5
C-C	[CH2]OC(C)=O + [CH]=CF	103.3
C-H	CC(=O)OC[C]=CF + [H]	112.9
C-H	CC(=O)OCC=[C]F + [H]	112.9
C-F	[CH]=CCOC(C)=O + [F]	124.2

**CC(C)C(Br)NC(=O)c1ccccc1**

bond	radicals formed	bond dissociation enthalpy (kcal/mol)
C-Br	CC(C)[CH]NC(=O)c1ccccc1 + [Br]	65.9
C-C	C[CH]C + O=C(N[CH]Br)c1ccccc1	85.9
C-N	CC(C)[CH]Br + [NH]C(=O)c1ccccc1	95.1
C-N	CC(C)C([NH])Br + O=[C]c1ccccc1	95.4
C-H	CC(C)[C](Br)NC(=O)c1ccccc1 + [H]	96.7
C-H	[CH2]C(C)C(Br)NC(=O)c1ccccc1 + [H]	101.4
C-C	CC(C)C(Br)N[C]=O + [c]1ccccc1	102.6
N-H	CC(C)C(Br)[N]C(=O)c1ccccc1 + [H]	105.7
C-H	CC(C)C(Br)NC(=O)c1[c]cccc1 + [H]	110.7
C-H	CC(C)C(Br)NC(=O)c1cc[c]cc1 + [H]	113.1
C-H	CC(C)C(Br)NC(=O)c1c[c]ccc1 + [H]	113.1

**NCNC(=O)c1cccc(C2CC2)c1**

bond	radicals formed	bond dissociation enthalpy (kcal/mol)
C-N	[NH2] + [CH2]NC(=O)c1cccc(C2CC2)c1	82.2
C-N	[CH2]N + [NH]C(=O)c1cccc(C2CC2)c1	90.7
C-H	N[CH]NC(=O)c1cccc(C2CC2)c1 + [H]	93.0
C-N	[NH]CN + O=[C]c1cccc(C2CC2)c1	96.1
C-H	NCNC(=O)c1cccc([C]2CC2)c1 + [H]	97.7
C-C	NCN[C]=O + [c]1cccc(C2CC2)c1	101.1
N-H	[NH]CNC(=O)c1cccc(C2CC2)c1 + [H]	101.5
N-H	NC[N]C(=O)c1cccc(C2CC2)c1 + [H]	106.5
C-H	NCNC(=O)c1cccc(C2[CH]C2)c1 + [H]	108.2
C-H	NCNC(=O)c1[c]c(C2CC2)ccc1 + [H]	110.8
C-H	NCNC(=O)c1[c]ccc(C2CC2)c1 + [H]	111.8
C-H	NCNC(=O)c1cc[c]c(C2CC2)c1 + [H]	112.1
C-H	NCNC(=O)c1c[c]cc(C2CC2)c1 + [H]	112.6
C-C	NCNC(=O)c1c[c]ccc1 + [CH]1CC1	112.8